**Isomers, calculated (isolated molecules, 298.15 K, machine-learned potential, ±0.009 eV)**

C6H12OS2

isomer	relative enthalpy (eV)
CS[C@H]1CO[C@H](SC)C1	0.002
CS[C@H]1CO[C@@H](SC)C1	0.000

C10H16O

isomer	relative enthalpy (eV)
C=CC[C@H]1CC[C@H](CC)C1=O	0.000
C=CC[C@H]1CC[C@@H](CC)C1=O	0.027